Heats of reaction, computed (isolated molecules, 298.15 K, machine-learned potential, ±3 kJ/mol)

| reaction | type | reaction enthalpy (kJ/mol) |
| --- | --- | --- |
| O=C(CO)Nc1cccc([N+](=O)[O-])c1 + chlorine (ClCl) ⇌ O=C(CO)Nc1ccc(Cl)c([N+](=O)[O-])c1 + hydrogen chloride (Cl) | chlorination of the aromatic ring | -92 |
| O=C(CO)Nc1cccc([N+](=O)[O-])c1 + methane (C) ⇌ ethanol (CCO) + O=CNc1cccc([N+](=O)[O-])c1 | exchange of groups with methane | 40 |
| O=C(CO)Nc1cccc([N+](=O)[O-])c1 + nitric acid (O[N+](=O)[O-]) ⇌ O=C(CO)Nc1ccc([N+](=O)[O-])c([N+](=O)[O-])c1 + water (O) | nitration of the aromatic ring with nitric acid | -82 |
| O=C(CO)Nc1cccc([N+](=O)[O-])c1 + 3 hydrogen ([H][H]) ⇌ Nc1cccc(NC(=O)CO)c1 + 2 water (O) | reduction of the nitro group with hydrogen | -461 |
| O=C(CO)Nc1cccc([N+](=O)[O-])c1 ⇌ O=CC(=O)Nc1cccc([N+](=O)[O-])c1 + hydrogen ([H][H]) | loss of hydrogen from the alcohol | 88 |
| O=C(CO)Nc1cccc([N+](=O)[O-])c1 + chlorine (ClCl) ⇌ O=C(Nc1cccc([N+](=O)[O-])c1)C(O)Cl + hydrogen chloride (Cl) | chlorination of a saturated carbon | -129 |
| O=C(CO)Nc1cccc([N+](=O)[O-])c1 + water (O) ⇌ Nc1cccc([N+](=O)[O-])c1 + O=C(O)CO | hydrolysis of the C(=O)-N bond | 9 |
| O=C(CO)Nc1cccc([N+](=O)[O-])c1 + nitric acid (O[N+](=O)[O-]) ⇌ O=C(CO)Nc1cc([N+](=O)[O-])ccc1[N+](=O)[O-] + water (O) | nitration of the aromatic ring with nitric acid | -109 |
| O=C(CO)Nc1ccccc1 + methane (C) ⇌ ethanol (CCO) + O=CNc1ccccc1 | exchange of groups with methane | 39 |
| O=C(CO)Nc1ccccc1 + nitric acid (O[N+](=O)[O-]) ⇌ O=C(CO)Nc1ccccc1[N+](=O)[O-] + water (O) | nitration of the aromatic ring with nitric acid | -126 |
| O=C(CO)Nc1ccccc1 + water (O) ⇌ aniline (Nc1ccccc1) + O=C(O)CO | hydrolysis of the C(=O)-N bond | 12 |
| O=C(CO)Nc1ccccc1 + methane (C) ⇌ acetamidobenzene (CC(=O)Nc1ccccc1) + methanol (CO) | exchange of groups with methane | 27 |
| O=C(CO)Nc1ccccc1 + chlorine (ClCl) ⇌ O=C(CO)Nc1ccc(Cl)cc1 + hydrogen chloride (Cl) | chlorination of the aromatic ring | -122 |
| O=C(CO)Nc1ccccc1 + chlorine (ClCl) ⇌ O=C(CO)Nc1ccccc1Cl + hydrogen chloride (Cl) | chlorination of the aromatic ring | -126 |
| O=C(CO)Nc1ccccc1 ⇌ O=CC(=O)Nc1ccccc1 + hydrogen ([H][H]) | loss of hydrogen from the alcohol | 84 |
| O=C(CO)Nc1ccccc1 + chlorine (ClCl) ⇌ O=C(Nc1ccccc1)C(O)Cl + hydrogen chloride (Cl) | chlorination of a saturated carbon | -134 |
| O=C(CS)Nc1cccc(-c2ccccc2)c1 + nitric acid (O[N+](=O)[O-]) ⇌ O=C(CS)Nc1ccc([N+](=O)[O-])c(-c2ccccc2)c1 + water (O) | nitration of the aromatic ring with nitric acid | -109 |
| O=C(CS)Nc1cccc(-c2ccccc2)c1 + methane (C) ⇌ CCS + O=CNc1cccc(-c2ccccc2)c1 | exchange of groups with methane | 37 |
| O=C(CS)Nc1cccc(-c2ccccc2)c1 + chlorine (ClCl) ⇌ O=C(CS)Nc1cc(-c2ccccc2)ccc1Cl + hydrogen chloride (Cl) | chlorination of the aromatic ring | -125 |
| O=C(CS)Nc1cccc(-c2ccccc2)c1 + nitric acid (O[N+](=O)[O-]) ⇌ O=C(CS)Nc1cc(-c2ccccc2)ccc1[N+](=O)[O-] + water (O) | nitration of the aromatic ring with nitric acid | -124 |
| O=C(CS)Nc1cccc(-c2ccccc2)c1 + chlorine (ClCl) ⇌ O=C(CS)Nc1cccc(-c2ccccc2)c1Cl + hydrogen chloride (Cl) | chlorination of the aromatic ring | -117 |
| O=C(CS)Nc1cccc(-c2ccccc2)c1 + methane (C) ⇌ CC(=O)Nc1cccc(-c2ccccc2)c1 + methanethiol (CS) | exchange of groups with methane | 16 |
| O=C(CS)Nc1cccc(-c2ccccc2)c1 + chlorine (ClCl) ⇌ O=C(Nc1cccc(-c2ccccc2)c1)C(S)Cl + hydrogen chloride (Cl) | chlorination of a saturated carbon | -103 |
| O=C(CS)Nc1cccc(-c2ccccc2)c1 + water (O) ⇌ Nc1cccc(-c2ccccc2)c1 + O=C(O)CS | hydrolysis of the C(=O)-N bond | 20 |
| O=C(CS)Nc1cccc(C(F)(F)F)c1 + methane (C) ⇌ CCS + O=CNc1cccc(C(F)(F)F)c1 | exchange of groups with methane | 38 |
| O=C(CS)Nc1cccc(C(F)(F)F)c1 + water (O) ⇌ Nc1cccc(C(F)(F)F)c1 + O=C(O)CS | hydrolysis of the C(=O)-N bond | 17 |
| O=C(CS)Nc1cccc(C(F)(F)F)c1 + chlorine (ClCl) ⇌ O=C(CS)Nc1cccc(C(F)(F)F)c1Cl + hydrogen chloride (Cl) | chlorination of the aromatic ring | -111 |
| O=C(CS)Nc1cccc(C(F)(F)F)c1 + chlorine (ClCl) ⇌ O=C(CS)Nc1ccc(Cl)c(C(F)(F)F)c1 + hydrogen chloride (Cl) | chlorination of the aromatic ring | -108 |
| O=C(CS)Nc1cccc(C(F)(F)F)c1 + nitric acid (O[N+](=O)[O-]) ⇌ O=C(CS)Nc1cc([N+](=O)[O-])cc(C(F)(F)F)c1 + water (O) | nitration of the aromatic ring with nitric acid | -119 |
| O=C(CS)Nc1cccc(C(F)(F)F)c1 + methane (C) ⇌ Cc1cccc(NC(=O)CS)c1 + fluoroform (FC(F)F) | exchange of groups with methane | 21 |
| O=C(CS)Nc1cccc(C(F)(F)F)c1 + chlorine (ClCl) ⇌ O=C(Nc1cccc(C(F)(F)F)c1)C(S)Cl + hydrogen chloride (Cl) | chlorination of a saturated carbon | -102 |
| O=C(CS)Nc1cccc(C(F)(F)F)c1 + nitric acid (O[N+](=O)[O-]) ⇌ O=C(CS)Nc1ccc([N+](=O)[O-])c(C(F)(F)F)c1 + water (O) | nitration of the aromatic ring with nitric acid | -93 |
| O=C(CS)Nc1cccc(CO)c1 + nitric acid (O[N+](=O)[O-]) ⇌ O=C(CS)Nc1ccc([N+](=O)[O-])c(CO)c1 + water (O) | nitration of the aromatic ring with nitric acid | -126 |
| O=C(CS)Nc1cccc(CO)c1 + chlorine (ClCl) ⇌ O=C(CS)Nc1cc(CO)ccc1Cl + hydrogen chloride (Cl) | chlorination of the aromatic ring | -125 |
| O=C(CS)Nc1cccc(CO)c1 + chlorine (ClCl) ⇌ O=C(CS)Nc1ccc(Cl)c(CO)c1 + hydrogen chloride (Cl) | chlorination of the aromatic ring | -124 |
| O=C(CS)Nc1cccc(CO)c1 + water (O) ⇌ Nc1cccc(CO)c1 + O=C(O)CS | hydrolysis of the C(=O)-N bond | 20 |
| O=C(CS)Nc1cccc(CO)c1 + methane (C) ⇌ methanol (CO) + Cc1cccc(NC(=O)CS)c1 | exchange of groups with methane | 19 |
| O=C(CS)Nc1cccc(CO)c1 ⇌ O=Cc1cccc(NC(=O)CS)c1 + hydrogen ([H][H]) | loss of hydrogen from the alcohol | 57 |
| O=C(CS)Nc1cccc(CO)c1 + methane (C) ⇌ CCS + O=CNc1cccc(CO)c1 | exchange of groups with methane | 37 |
| O=C(CS)Nc1cccc(CO)c1 + chlorine (ClCl) ⇌ O=C(CS)Nc1cccc(C(O)Cl)c1 + hydrogen chloride (Cl) | chlorination of a saturated carbon | -138 |
| O=C(CS)Nc1cccc(Cl)c1 + nitric acid (O[N+](=O)[O-]) ⇌ O=C(CS)Nc1cc(Cl)ccc1[N+](=O)[O-] + water (O) | nitration of the aromatic ring with nitric acid | -116 |
| O=C(CS)Nc1cccc(Cl)c1 + chlorine (ClCl) ⇌ O=C(Nc1cccc(Cl)c1)C(S)Cl + hydrogen chloride (Cl) | chlorination of a saturated carbon | -102 |
| O=C(CS)Nc1cccc(Cl)c1 + nitric acid (O[N+](=O)[O-]) ⇌ O=C(CS)Nc1cc(Cl)cc([N+](=O)[O-])c1 + water (O) | nitration of the aromatic ring with nitric acid | -121 |
| O=C(CS)Nc1cccc(Cl)c1 + chlorine (ClCl) ⇌ O=C(CS)Nc1ccc(Cl)c(Cl)c1 + hydrogen chloride (Cl) | chlorination of the aromatic ring | -113 |
| O=C(CS)Nc1cccc(Cl)c1 + chlorine (ClCl) ⇌ O=C(CS)Nc1cc(Cl)cc(Cl)c1 + hydrogen chloride (Cl) | chlorination of the aromatic ring | -119 |
| O=C(CS)Nc1cccc(Cl)c1 + methane (C) ⇌ CCS + O=CNc1cccc(Cl)c1 | exchange of groups with methane | 37 |
| O=C(CS)Nc1cccc(Cl)c1 + water (O) ⇌ Nc1cccc(Cl)c1 + O=C(O)CS | hydrolysis of the C(=O)-N bond | 18 |
| O=C(CS)Nc1cccc(Cl)c1 + methane (C) ⇌ CC(=O)Nc1cccc(Cl)c1 + methanethiol (CS) | exchange of groups with methane | 16 |